Computed bond dissociation enthalpy by substituent (gas phase, 298.15 K, machine-learned potential, ±2 kJ/mol)

substituent: molecule | product | bond dissociation enthalpy (kJ/mol)
isopropyl: CC(C)c1c[nH]c2cc(N(C)C)ccc12 | CC(C)c1c[nH]c2[c]c(N(C)C)ccc12 + [H] | 469.6
tert-butyl: CN(C)c1ccc2c(C(C)(C)C)c[nH]c2c1 | CN(C)c1[c]c2[nH]cc(C(C)(C)C)c2cc1 + [H] | 470.1
dimethylamino: CN(C)c1ccc2c(N(C)C)c[nH]c2c1 | CN(C)c1[c]c2[nH]cc(N(C)C)c2cc1 + [H] | 470.6
aminomethyl: CN(C)c1ccc2c(CN)c[nH]c2c1 | CN(C)c1[c]c2[nH]cc(CN)c2cc1 + [H] | 471.5
hydroxymethyl: CN(C)c1ccc2c(CO)c[nH]c2c1 | CN(C)c1[c]c2[nH]cc(CO)c2cc1 + [H] | 472.0
fluoro: CN(C)c1ccc2c(F)c[nH]c2c1 | CN(C)c1[c]c2[nH]cc(F)c2cc1 + [H] | 472.0
mercapto: CN(C)c1ccc2c(S)c[nH]c2c1 | CN(C)c1[c]c2[nH]cc(S)c2cc1 + [H] | 472.1
trifluoromethyl: CN(C)c1ccc2c(C(F)(F)F)c[nH]c2c1 | CN(C)c1[c]c2[nH]cc(C(F)(F)F)c2cc1 + [H] | 472.3

silyl: FCc1cccc([SiH3])c1 | [CH2]F + [SiH3]c1c[c]ccc1 | 431.0
methoxy: COc1cccc(CF)c1 | COc1c[c]ccc1 + [CH2]F | 432.1
nitrosooxy: O=NOc1cccc(CF)c1 | O=NOc1c[c]ccc1 + [CH2]F | 432.5
dimethoxyphosphoryloxy: COP(=O)(OC)Oc1cccc(CF)c1 | COP(=O)(OC)Oc1c[c]ccc1 + [CH2]F | 433.5
nitrooxy: O=[N+]([O-])Oc1cccc(CF)c1 | O=[N+]([O-])Oc1c[c]ccc1 + [CH2]F | 433.6
dimethylphosphoryl: CP(C)(=O)c1cccc(CF)c1 | CP(C)(=O)c1c[c]ccc1 + [CH2]F | 433.6
peroxycarboxy: O=C(OO)c1cccc(CF)c1 | O=C(OO)c1c[c]ccc1 + [CH2]F | 434.0
nitroamino: O=[N+]([O-])Nc1cccc(CF)c1 | O=[N+]([O-])Nc1c[c]ccc1 + [CH2]F | 434.4

H: CC(C)C(=O)CC=O | CC(C)C(=O)[CH]C=O + [H] | 376.2
ethynyl: C#CC(=O)CC(=O)C(C)C | C#CC(=O)[CH]C(=O)C(C)C + [H] | 381.1
hydroxy: CC(C)C(=O)CC(=O)O | CC(C)C(=O)[CH]C(=O)O + [H] | 381.3
isopropyl: CC(C)C(=O)CC(=O)C(C)C | CC(C)C(=O)[CH]C(=O)C(C)C + [H] | 384.6
hydroxymethyl: CC(C)C(=O)CC(=O)CO | CC(C)C(=O)[CH]C(=O)CO + [H] | 387.5
chloromethyl: CC(C)C(=O)CC(=O)CCl | CC(C)C(=O)[CH]C(=O)CCl + [H] | 387.8
4-chlorophenyl: CC(C)C(=O)CC(=O)c1ccc(Cl)cc1 | CC(C)C(=O)[CH]C(=O)c1ccc(Cl)cc1 + [H] | 389.1